## Calculated electron affinities of radicals (gas phase, 298.15 K, from a machine-learned potential, ±0.018 eV)

| radical | anion | electron affinity (eV) |
| --- | --- | --- |
| CN=CCc1ccc([NH])cc1 | CN=CCc1ccc([NH-])cc1 | 1.705 |
| [C]#CC(Br)CCl | [C-]#CC(Br)CCl | 3.718 |
| [C]#CC(Br)CO | [C-]#CC(Br)CO | 3.772 |
| C#CC(Br)C[O] | C#CC(Br)C[O-] | 2.547 |
| [C]#CC(Br)COc1ccccc1 | [C-]#CC(Br)COc1ccccc1 | 3.676 |